A molecule relaxed and distorted: calculated positions (Å); atoms in the order of the SMILES, hydrogens last

C=C(/C=C\S(C)(=O)=O)C(F)(F)F

Relaxed:
19
positions
C -1.538 0.869 0.813
C -0.214 1.027 0.798
C 0.619 1.187 -0.405
C 0.638 0.446 -1.517
S -0.290 -1.021 -1.864
C 0.133 -2.125 -0.554
O 0.264 -1.541 -3.077
O -1.694 -0.741 -1.779
C 0.553 1.136 2.088
F 1.235 2.287 2.150
F 1.454 0.146 2.188
F -0.227 1.073 3.163
H -2.094 0.800 -0.109
H -2.070 0.804 1.749
H 1.326 2.009 -0.365
H 1.301 0.691 -2.335
H 1.203 -2.308 -0.581
H -0.176 -1.701 0.396
H -0.419 -3.039 -0.761

297.2 kJ/mol higher:
19
positions
C -1.510 0.848 0.864
C -0.138 1.030 0.888
C 0.559 1.230 -0.343
C 0.731 0.456 -1.495
S -0.244 -1.113 -1.875
C 0.183 -2.147 -0.517
O 0.214 -1.610 -3.082
O -1.728 -0.783 -1.777
C 0.423 1.242 2.138
F 1.262 2.343 2.231
F 1.390 0.190 2.060
F -0.271 1.260 3.189
H -2.172 0.722 -0.194
H -2.175 0.867 1.559
H 1.382 1.837 -0.374
H 1.279 0.711 -2.332
H 1.180 -2.290 -0.531
H -0.131 -1.754 0.339
H -0.400 -3.035 -0.714